# Conformers of FC(F)(F)/N=C/C=C/c1ccco1, calculated (gas phase, atoms numbered as in the SMILES, hydrogens last, from a machine-learned potential, ±0.4 kJ/mol)

conformer: shape | energy above the lowest (kJ/mol)
- 1: F1-C2-N5-C6 60°; N5-C6-C7-C8 180°; C7-C8-C9-C10 -180° | 0.0
- 2: F1-C2-N5-C6 60°; N5-C6-C7-C8 180°; C7-C8-C9-C10 0° | 4.6
- 3: F1-C2-N5-C6 60°; N5-C6-C7-C8 0°; C7-C8-C9-C10 -180° | 7.7
- 4: F1-C2-N5-C6 -179°; N5-C6-C7-C8 0°; C7-C8-C9-C10 0° | 15.0